## Computed geometry and vibrations (gas phase, Å, at the energy minimum)

### FC(F)(F)O[C@H]1C=CCC1, C6H7F3O

17
C6H7F3O
F 2.991 -1.130 0.085
C 2.396 -0.104 0.711
F 2.975 0.047 1.889
F 2.661 0.985 -0.028
O 1.092 -0.301 0.898
C 0.297 -0.404 -0.322
C -0.843 -1.325 -0.019
C -1.986 -0.651 0.116
C -1.808 0.826 -0.095
C -0.383 0.925 -0.666
H 0.952 -0.765 -1.112
H -0.707 -2.386 0.124
H -2.934 -1.098 0.377
H -2.550 1.240 -0.777
H -1.912 1.359 0.852
H -0.427 1.016 -1.751
H 0.184 1.769 -0.283

Vibrational wavenumbers, cm⁻¹: 46, 69, 87, 184, 257, 324, 398, 474, 480, 595, 631, 668, 729, 741, 801, 825, 883, 926, 940, 970, 1005, 1024, 1066, 1086, 1132, 1178, 1190, 1244, 1264, 1303, 1320, 1329, 1346, 1389, 1420, 1480, 1502, 1666, 3049, 3072, 3094, 3104, 3141, 3200, 3226
Zero-point energy: 79.9 kcal/mol
Entropy at 298.15 K (vibrations below 60 cm^-1 counted as 60): 392.8 J/(mol K)
Rotational constants (GHz): 3.000, 0.812, 0.756

### FC(F)(F)O[C@H]1CCC=C1Br, C6H6BrF3O

17
C6H6BrF3O
F 2.595 -1.037 -0.613
C 2.193 -0.987 0.666
F 2.491 -2.138 1.239
F 2.919 -0.027 1.249
O 0.878 -0.782 0.784
C 0.376 0.404 0.116
C -0.289 0.063 -1.220
C -1.791 -0.086 -0.916
C -1.953 0.641 0.389
C -0.769 0.915 0.934
Br -0.464 1.742 2.584
H 1.191 1.120 0.029
H 0.159 -0.821 -1.665
H -0.135 0.900 -1.900
H -2.409 0.342 -1.705
H -2.087 -1.130 -0.805
H -2.906 0.880 0.836

Vibrational wavenumbers, cm⁻¹: 33, 48, 86, 136, 176, 213, 274, 320, 382, 424, 487, 526, 619, 633, 677, 723, 802, 840, 872, 895, 940, 963, 1018, 1053, 1072, 1101, 1184, 1190, 1240, 1268, 1271, 1306, 1319, 1339, 1364, 1418, 1480, 1501, 1666, 3050, 3076, 3097, 3108, 3143, 3223
Zero-point energy: 73.7 kcal/mol
Entropy at 298.15 K (vibrations below 60 cm^-1 counted as 60): 430.0 J/(mol K)
Rotational constants (GHz): 1.097, 0.543, 0.399

### FC(F)(F)O[C@H]1CCC=C1[C@@H]1CO1, C8H9F3O2

22
C8H9F3O2
F 3.304 1.412 -1.005
C 2.692 0.324 -0.572
F 3.308 -0.089 0.545
F 2.875 -0.644 -1.481
O 1.403 0.609 -0.376
C 0.612 -0.459 0.208
C 0.590 -0.401 1.740
C -0.878 -0.639 2.137
C -1.631 -0.365 0.867
C -0.820 -0.255 -0.187
C -1.207 -0.025 -1.591
C -1.737 1.270 -2.029
O -2.601 0.147 -1.837
H 1.000 -1.403 -0.181
H 0.899 0.602 2.030
H 1.280 -1.108 2.193
H -1.197 0.002 2.959
H -1.043 -1.669 2.459
H -2.708 -0.312 0.800
H -0.692 -0.629 -2.331
H -1.609 1.578 -3.058
H -1.842 2.055 -1.292

Vibrational wavenumbers, cm⁻¹: 28, 49, 58, 88, 130, 160, 183, 263, 306, 330, 424, 433, 497, 544, 620, 632, 660, 694, 701, 824, 848, 874, 886, 896, 920, 954, 970, 1019, 1058, 1070, 1081, 1098, 1152, 1170, 1178, 1183, 1207, 1255, 1268, 1271, 1287, 1314, 1317, 1347, 1359, 1411, 1456, 1490, 1509, 1527, 1712, 3043, 3055, 3077, 3089, 3116, 3126, 3137, 3214, 3217
Zero-point energy: 104.0 kcal/mol
Entropy at 298.15 K (vibrations below 60 cm^-1 counted as 60): 456.5 J/(mol K)
Rotational constants (GHz): 1.194, 0.551, 0.419